Calculated conformers (gas phase, atoms numbered as in the SMILES, hydrogens last, machine-learned potential, ±0.1 kcal/mol)

**C=C[C@@H](CO)O/C=C\B(O)O**

| conformer | shape | ΔE (kcal/mol) |
| --- | --- | --- |
| 1 | C1-C2-C3-C4 106°; C2-C3-C4-O5 -65°; C3-C4-O5-H18 59°; C2-C3-O6-C7 69°; C3-O6-C7-C8 -172° | 0.00 |
| 2 | C1-C2-C3-C4 -109°; C2-C3-C4-O5 -59°; C3-C4-O5-H18 79°; C2-C3-O6-C7 78°; C3-O6-C7-C8 -170° | 0.75 |
| 3 | C1-C2-C3-C4 122°; C2-C3-C4-O5 56°; C3-C4-O5-H18 174°; C2-C3-O6-C7 68°; C3-O6-C7-C8 -162° | 0.94 |
| 4 | C1-C2-C3-C4 111°; C2-C3-C4-O5 -174°; C3-C4-O5-H18 -162°; C2-C3-O6-C7 153°; C3-O6-C7-C8 173° | 3.55 |
| 5 | C1-C2-C3-C4 -111°; C2-C3-C4-O5 -179°; C3-C4-O5-H18 -53°; C2-C3-O6-C7 89°; C3-O6-C7-C8 145°; hydrogen bond O5-H···O10 2.12 Å | 4.01 |

**C=C[C@@H](CO)O/C=C/C(C)C**

| conformer | shape | ΔE (kcal/mol) |
| --- | --- | --- |
| 1 | C1-C2-C3-C4 117°; C2-C3-C4-O5 180°; C3-C4-O5-H18 -52°; C2-C3-O6-C7 72°; C3-O6-C7-C8 170° | 0.00 |
| 2 | C1-C2-C3-C4 118°; C2-C3-C4-O5 179°; C3-C4-O5-H18 -51°; C2-C3-O6-C7 72°; C3-O6-C7-C8 -178° | 0.31 |
| 3 | C1-C2-C3-C4 118°; C2-C3-C4-O5 179°; C3-C4-O5-H18 -52°; C2-C3-O6-C7 71°; C3-O6-C7-C8 177° | 0.33 |
| 4 | C1-C2-C3-C4 123°; C2-C3-C4-O5 61°; C3-C4-O5-H18 56°; C2-C3-O6-C7 68°; C3-O6-C7-C8 167° | 0.68 |
| 5 | C1-C2-C3-C4 112°; C2-C3-C4-O5 61°; C3-C4-O5-H18 56°; C2-C3-O6-C7 74°; C3-O6-C7-C8 2° | 0.80 |